Interaction energies of C#C/C=C/C=C and chloroform (ClC(Cl)Cl), C···Cl, computed (isolated molecules, molecules kept rigid in the shapes that they have in contact, zero with the same shapes far apart, machine-learned potential, ±0.4 kJ/mol)

distance (Å)  energy (kJ/mol)
3.22          -10
3.42          -18
3.62          -20
3.82          -19
4.02          -17
4.32          -13
4.62          -10
5.12          -6
5.62          -4
6.62          -2
7.62          -1
9.62          0